**Isomers, calculated (gas phase, 298.15 K)**

**C5H9N3 (±0.18 kcal/mol)**

| isomer | relative enthalpy (kcal/mol) |
| --- | --- |
| N#CC[C@@H]1N[C@@H]1CN | 1.1 |
| N#CC[C@@H]1N[C@H]1CN | 0.0 |

**C9H13BBrClN5O6P (±0.3 kcal/mol)**

| isomer | relative enthalpy (kcal/mol) |
| --- | --- |
| C#COB(O[P@@](CCl)CBr)[C@](N)(C/C=N\O)[C@@H](O)Oc1nnno1 | 3.1 |
| C#COB(O[P@@](CCl)CBr)[C@@](N)(C/C=N/O)[C@H](O)Oc1nnno1 | 2.8 |
| C#COB(O[P@@](CCl)CBr)[C@@](N)(C/C=N/O)[C@@H](O)Oc1nnno1 | 0.3 |
| C#COB(O[P@@](CCl)CBr)[C@@](N)(C/C=N\O)[C@H](O)Oc1nnno1 | 0.0 |

**C11H13NOS (±0.6 kcal/mol)**

| isomer | relative enthalpy (kcal/mol) |
| --- | --- |
| C=C[C@@H](N)S/C=C/Oc1ccccc1 | 49.2 |
| C=C(/C=C/[S@@](C)=O)c1ccc(N)cc1 | 45.9 |
| C=C[C@@H](S)O/C=C\c1ccc(N)cc1 | 43.0 |
| CC(=O)N/C(=C/c1cccs1)C1CC1 | 32.4 |
| C=CCC(=S)OCc1ccc(N)cc1 | 31.2 |
| NC[C@@H](Cc1cccs1)c1ccco1 | 29.5 |
| CSc1ccc2cc(N(C)C)oc2c1 | 24.2 |
| O=C1C[C@@H](S)CN1Cc1ccccc1 | 0.0 |

**C13H11N3OS (±0.8 kcal/mol)**

| isomer | relative enthalpy (kcal/mol) |
| --- | --- |
| NCc1cc(Sc2cc3ccccc3cn2)on1 | 42.6 |
| CSc1ccccc1Oc1ccc2nn[nH]c2c1 | 34.8 |
| O=C(N[C@@H]1CSc2ccncc21)c1cccnc1 | 0.0 |

**C12H17N (±0.2 kcal/mol)**

| isomer | relative enthalpy (kcal/mol) |
| --- | --- |
| CC[C@@H]1CC[C@@H]1c1ccc(N)cc1 | 1.8 |
| CC[C@@H]1CC[C@H]1c1ccc(N)cc1 | 0.0 |

**C12H15N (±0.2 kcal/mol)**

| isomer | relative enthalpy (kcal/mol) |
| --- | --- |
| C=C[C@@H]1CC[C@@H]1c1ccc(N)cc1 | 1.7 |
| C=C[C@@H]1CC[C@H]1c1ccc(N)cc1 | 0.0 |